# Proton affinities (calculated, isolated molecules, 298.15 K, ±0.5 kcal/mol)

## C#CCNC(=O)OCF

ion formed: atom; proton affinity (kcal/mol)
C#CCNC(=[OH+])OCF: O; 201.7

## CCOc1ncccn1

CCOc1nccc[nH+]1: N; 221.4
CC[OH+]c1ncccn1: O; 190.0

## CC(Br)C#N

CC(Br)C#[NH+]: N; 184.3

## COCC(C)OC(C)=O

COCC(C)OC(C)=[OH+]: O; 205.1
COCC(C)[OH+]C(C)=O: O; 191.5

## FC(F)C1CCOCC1

FC(F)C1CC[OH+]CC1: O; 193.2